# Electron affinities of radicals (calculated, gas phase, 298.15 K, machine-learned potential, ±0.5 kcal/mol)

radical,anion,electron affinity (kcal/mol)
CC(C)C(C[CH]C(=O)O)CCN,CC(C)C(C[CH-]C(=O)O)CCN,44.2
CC(C)C(CCN)CCC([O])=O,CC(C)C(CCN)CCC(=O)[O-],82.5